Deprotonation enthalpies of C=CCCCC(=O)OC, computed (gas phase, 298.15 K, from a machine-learned potential, ±2 kJ/mol)

| ion formed | atom | deprotonation enthalpy (kJ/mol) |
| --- | --- | --- |
| C=CCC[CH-]C(=O)OC | C | 1546.5 |